Conformers, computed (isolated molecules, atoms numbered as in the SMILES, hydrogens last, machine-learned potential, ±0.4 kJ/mol)

**O=C(CNc1nnn[nH]1)NCS[C@@H]1CC[C@H]2NCOC[C@@H]21**

conformer: shape, relative energy (kJ/mol)
1: O1-C2-C3-N4 -90°; C2-C3-N4-C5 -73°; C3-N4-C5-N6 -22°; O1-C2-N10-C11 -2°; C2-N10-C11-S12 102°; C15 on C16 equatorial; C13 on C21 equatorial; hydrogen bond N9-H···O19 2.23 Å; hydrogen bond N10-H···N6 2.28 Å, 0.00
2: O1-C2-C3-N4 95°; C2-C3-N4-C5 -73°; C3-N4-C5-N6 -161°; O1-C2-N10-C11 -14°; C2-N10-C11-S12 -104°; hydrogen bond N9-H···O1 1.96 Å, 20.55
3: O1-C2-C3-N4 -114°; C2-C3-N4-C5 -79°; C3-N4-C5-N6 -3°; O1-C2-N10-C11 -6°; C2-N10-C11-S12 -82°; C15 on C16 equatorial; C13 on C21 equatorial; hydrogen bond N10-H···N6 2.06 Å, 23.52
4: O1-C2-C3-N4 -156°; C2-C3-N4-C5 78°; C3-N4-C5-N6 114°; O1-C2-N10-C11 12°; C2-N10-C11-S12 92°, 25.13
5: O1-C2-C3-N4 94°; C2-C3-N4-C5 78°; C3-N4-C5-N6 9°; O1-C2-N10-C11 -2°; C2-N10-C11-S12 108°; hydrogen bond N10-H···N6 2.21 Å, 31.00

**O=C(CNc1nnn[nH]1)NCS[C@@H]1CC[C@H]2NCOC[C@H]21**

1: O1-C2-C3-N4 -24°; C2-C3-N4-C5 -74°; C3-N4-C5-N6 -16°; O1-C2-N10-C11 0°; C2-N10-C11-S12 128°; C15 on C16 axial; C13 on C21 equatorial, 0.00
2: O1-C2-C3-N4 35°; C2-C3-N4-C5 75°; C3-N4-C5-N6 16°; O1-C2-N10-C11 7°; C2-N10-C11-S12 109°; C15 on C16 axial; C13 on C21 equatorial, 0.90
3: O1-C2-C3-N4 -15°; C2-C3-N4-C5 152°; C3-N4-C5-N6 13°; O1-C2-N10-C11 -9°; C2-N10-C11-S12 -109°; C15 on C16 axial; C13 on C21 equatorial; hydrogen bond N4-H···O1 2.09 Å, 4.82
4: O1-C2-C3-N4 -60°; C2-C3-N4-C5 84°; C3-N4-C5-N6 139°; O1-C2-N10-C11 -4°; C2-N10-C11-S12 -111°; C15 on C16 axial; C13 on C21 equatorial; hydrogen bond N9-H···O1 1.93 Å, 5.70
5: O1-C2-C3-N4 99°; C2-C3-N4-C5 79°; C3-N4-C5-N6 8°; O1-C2-N10-C11 -8°; C2-N10-C11-S12 -82°; hydrogen bond N10-H···N6 2.12 Å, 7.54

**N#CC[C@@H](CO)CCc1ccccc1**

1: C2-C3-C4-C5 -70°; C3-C4-C5-O6 -60°; C4-C5-O6-H20 173°; C3-C4-C7-C8 56°; C4-C7-C8-C9 176°, 0.00
2: C2-C3-C4-C5 -64°; C3-C4-C5-O6 -57°; C4-C5-O6-H20 174°; C3-C4-C7-C8 171°; C4-C7-C8-C9 -59°, 1.35
3: C2-C3-C4-C5 173°; C3-C4-C5-O6 -58°; C4-C5-O6-H20 -72°; C3-C4-C7-C8 174°; C4-C7-C8-C9 -53°, 2.72
4: C2-C3-C4-C5 -61°; C3-C4-C5-O6 -56°; C4-C5-O6-H20 175°; C3-C4-C7-C8 174°; C4-C7-C8-C9 -173°, 3.80
5: C2-C3-C4-C5 63°; C3-C4-C5-O6 63°; C4-C5-O6-H20 -172°; C3-C4-C7-C8 88°; C4-C7-C8-C9 -63°, 4.32

**C=CNS(=O)(=O)c1snc(Br)c1S[C@@H](S)NCc1cc(CN)c[nH]1**

1: C1-C2-N3-S4 148°; C2-N3-S4-O5 -179°; N3-S4-C7-S8 134°; C10-C12-S13-C14 120°; C12-S13-C14-S15 126°, 0.00
2: C1-C2-N3-S4 145°; C2-N3-S4-O5 47°; N3-S4-C7-S8 129°; C10-C12-S13-C14 70°; C12-S13-C14-S15 81°, 10.03
3: C1-C2-N3-S4 -148°; C2-N3-S4-O5 -172°; N3-S4-C7-S8 -94°; C10-C12-S13-C14 110°; C12-S13-C14-S15 -41°; hydrogen bond N3-H···N16 1.96 Å; hydrogen bond N16-H···O5 2.29 Å, 16.37
4: C1-C2-N3-S4 13°; C2-N3-S4-O5 160°; N3-S4-C7-S8 -5°; C10-C12-S13-C14 92°; C12-S13-C14-S15 172°, 16.54
5: C1-C2-N3-S4 -30°; C2-N3-S4-O5 54°; N3-S4-C7-S8 124°; C10-C12-S13-C14 99°; C12-S13-C14-S15 166°, 33.86

**CN[C@@H]1CN(CSc2ncco2)[C@@](O)(CN)NC[C@H]1C**

1: C1-N2-C3-C4 -71°; C4-N5-C6-S7 99°; N5-C6-S7-C8 -91°; C6-S7-C8-N9 -7°; N5-C13-O14-H32 -45°; hydrogen bond O14-H···N2 2.03 Å; hydrogen bond N17-H···N16 2.17 Å, 0.00
2: C1-N2-C3-C4 -85°; C4-N5-C6-S7 75°; N5-C6-S7-C8 77°; C6-S7-C8-N9 20°; N5-C13-O14-H32 94°; hydrogen bond O14-H···N16 2.07 Å; hydrogen bond N16-H···N9 2.26 Å, 10.75
3: C1-N2-C3-C4 -167°; C4-N5-C6-S7 -73°; N5-C6-S7-C8 -61°; C6-S7-C8-N9 157°; N5-C13-O14-H32 -33°, 18.23
4: C1-N2-C3-C4 -86°; C4-N5-C6-S7 82°; N5-C6-S7-C8 -174°; C6-S7-C8-N9 -6°; N5-C13-O14-H32 -81°, 18.51
5: C1-N2-C3-C4 -85°; C4-N5-C6-S7 82°; N5-C6-S7-C8 -177°; C6-S7-C8-N9 -4°; N5-C13-O14-H32 -82°, 22.71

**CN[C@@H]1CN(CSc2ncco2)[C@](O)(CN)NC[C@@H]1C**

1: C1-N2-C3-C4 -81°; C4-N5-C6-S7 -67°; N5-C6-S7-C8 101°; C6-S7-C8-N9 3°; N5-C13-O14-H32 162°, 0.00
2: C1-N2-C3-C4 -173°; C4-N5-C6-S7 72°; N5-C6-S7-C8 -86°; C6-S7-C8-N9 147°; N5-C13-O14-H32 -153°; hydrogen bond O14-H···N16 2.06 Å, 6.81
3: C1-N2-C3-C4 -172°; C4-N5-C6-S7 90°; N5-C6-S7-C8 -84°; C6-S7-C8-N9 156°; N5-C13-O14-H32 61°, 13.98
4: C1-N2-C3-C4 -71°; C4-N5-C6-S7 67°; N5-C6-S7-C8 55°; C6-S7-C8-N9 -134°; N5-C13-O14-H32 -162°; hydrogen bond O14-H···N16 2.22 Å, 21.23
5: C1-N2-C3-C4 -71°; C4-N5-C6-S7 74°; N5-C6-S7-C8 -109°; C6-S7-C8-N9 -1°; N5-C13-O14-H32 -104°; hydrogen bond O14-H···N16 2.01 Å, 23.13